Deprotonation enthalpies of CS(=O)C=CC=CC=O (computed, gas phase, 298.15 K, ±0.5 kcal/mol)

| ion formed | atom | deprotonation enthalpy (kcal/mol) |
| --- | --- | --- |
| [CH2-]S(=O)C=CC=CC=O | C | 361.4 |